**Conformers of COC[C@H](C#N)SC, computed (isolated molecules, atoms numbered as in the SMILES, hydrogens last, from a machine-learned potential, ±0.1 kcal/mol)**

| conformer | shape | ΔE (kcal/mol) |
| --- | --- | --- |
| 1 | C1-O2-C3-C4 173°; O2-C3-C4-C5 -62°; C3-C4-S7-C8 73° | 0.00 |
| 2 | C1-O2-C3-C4 -176°; O2-C3-C4-C5 62°; C3-C4-S7-C8 80° | 0.16 |
| 3 | C1-O2-C3-C4 176°; O2-C3-C4-C5 -67°; C3-C4-S7-C8 177° | 0.26 |
| 4 | C1-O2-C3-C4 -177°; O2-C3-C4-C5 -174°; C3-C4-S7-C8 175° | 0.65 |
| 5 | C1-O2-C3-C4 -177°; O2-C3-C4-C5 -167°; C3-C4-S7-C8 74° | 0.74 |